Cube of single atoms of C, H and S, C6H6S7, computed

Start (Å):
S 0.09 0.01 -0.06
H 1.28 -0.01 -0.01
C 2.77 0.03 0.07
S 2.86 1.21 -0.00
H 2.87 2.52 0.09
C 1.78 2.83 -0.05
S 0.49 2.91 0.00
H -0.01 1.93 0.04
C 0.04 -0.09 2.18
S 1.93 -0.08 2.83
H 2.87 0.39 2.76
C 2.84 1.86 2.81
S 2.52 2.89 2.89
H 1.19 2.92 2.84
C -0.02 2.68 2.87
S 0.03 1.34 2.84
H 2.89 0.01 1.51
C 2.85 2.94 1.45
S -0.04 2.84 1.41

Relaxed: C5H5S6 and CHS
Energy released: 7433 kJ/mol, ±2%

Heated to 2200 K, 1.5 ps at each temperature: C3H3S2, CH2S2, CS2 and CHS

Pair of linked rings of single atoms of S and Zn, Zn12S12

Start (Å):
S 4.39 -0.06 -0.05
Zn 3.61 2.13 -0.05
S 2.18 3.57 -0.03
Zn 0.09 4.29 0.02
S -2.23 3.91 0.06
Zn -3.59 2.03 -0.06
S -4.20 0.03 0.06
Zn -3.68 -2.18 -0.04
S -2.18 -3.90 0.01
Zn -0.10 -4.16 0.06
S 2.08 -3.58 -0.05
Zn 3.70 -2.11 -0.05
S 8.96 -0.09 -0.06
Zn 8.05 -0.01 2.05
S 6.52 0.02 3.65
Zn 4.48 -0.09 4.13
S 2.22 -0.06 3.87
Zn 0.67 0.01 2.07
S 0.23 0.03 -0.01
Zn 0.78 0.01 -2.15
S 2.23 0.00 -3.93
Zn 4.42 0.00 -4.24
S 6.49 -0.15 -3.64
Zn 8.03 0.05 -2.08

Relaxed: Zn12S12
Energy released: 315 kcal/mol, ±2%

Relaxed positions (Å):
S (4.28, -0.23, 0.26); Zn (3.22, 1.46, -0.86); S (2.13, 2.88, 0.49); Zn (0.16, 2.77, -0.52); S (-1.77, 3.12, -1.34); Zn (-2.58, 1.38, -0.33); S (-3.84, -0.02, 0.71); Zn (-2.51, -1.69, 0.83); S (-1.31, -3.47, 0.94); Zn (0.25, -2.42, -0.12); S (1.82, -2.76, -1.81); Zn (3.79, -2.03, -1.06); S (8.20, 0.02, 0.27); Zn (7.02, 0.59, 1.98); S (6.01, 1.24, 3.74); Zn (4.02, 0.50, 3.40); S (1.97, -0.15, 3.39); Zn (1.56, 0.80, 1.49); S (0.13, -0.00, -0.23); Zn (1.42, -0.51, -2.02); S (2.72, 1.08, -3.11); Zn (4.37, -0.32, -3.23); S (5.66, -1.91, -2.55); Zn (6.42, -0.61, -0.76)

Pair of linked rings of single atoms of S, S24

Start (Å):
S 4.43 -0.12 0.10
S 3.82 2.06 -0.12
S 2.20 3.74 0.00
S 0.07 4.26 -0.04
S -2.25 3.89 0.03
S -3.79 2.03 0.02
S -4.20 -0.01 0.03
S -3.66 -2.07 0.10
S -2.17 -3.96 0.09
S -0.02 -4.38 -0.08
S 2.12 -3.53 -0.00
S 3.71 -2.19 0.03
S 9.00 0.01 -0.02
S 8.20 -0.01 2.21
S 6.67 0.03 3.61
S 4.51 0.01 4.29
S 2.21 0.01 3.95
S 0.74 -0.05 2.19
S 0.25 -0.05 -0.03
S 0.77 -0.04 -2.09
S 2.30 -0.02 -3.84
S 4.55 0.06 -4.23
S 6.60 0.10 -3.66
S 8.19 0.00 -2.21

Relaxed: S5, 3 S4, S3 and 2 S2
Energy released: 18.4 eV, ±2%

Heated to 2200 K, 1.5 ps at each temperature: S4, 2 S3 and 7 S2

Star of single atoms of Al and O, Al10O11

Start (Å):
Al 0.02 7.04 -0.06
Al -0.61 5.12 0.10
O -1.27 3.13 0.01
Al -1.91 1.16 0.01
O -2.59 -0.73 -0.04
O -3.18 -2.61 0.04
Al -3.75 -4.52 0.04
Al -1.88 -4.16 -0.03
Al -0.13 -2.82 0.03
O 1.45 -1.59 0.03
Al 3.13 -0.48 -0.05
O 4.75 0.78 -0.04
O 6.38 2.07 0.01
Al 2.93 2.28 0.04
O 1.13 2.11 0.15
Al -2.87 2.23 0.04
O -4.97 2.19 0.00
O -4.75 0.74 -0.05
O 1.90 -4.06 0.04
O 3.50 -5.26 -0.08
Al 3.23 -2.67 0.01

Relaxed: Al10O11
Energy released: 1445 kcal/mol, ±2%

Relaxed positions (Å):
Al (3.24, 7.03, 0.60); Al (1.98, 4.61, 0.45); O (0.66, 4.21, 1.40); Al (-0.53, 1.02, 0.94); O (-1.50, -0.36, 0.62); O (-2.05, -6.20, -0.65); Al (-2.79, -7.73, -0.60); Al (-1.28, -4.73, -0.66); Al (-1.38, -1.73, -0.31); O (0.04, -1.70, -1.36); Al (1.49, -0.66, -1.19); O (2.37, 0.53, -2.06); O (2.46, 3.32, -0.62); Al (2.06, 1.75, -0.92); O (1.03, 0.63, 0.03); Al (-0.76, 3.42, 1.90); O (-1.71, 3.50, 3.34); O (-2.40, 3.95, 1.95); O (-2.05, -3.26, -0.28); O (0.36, -4.53, -1.06); Al (1.25, -3.12, -1.28)

Stick-man of single atoms of F and Li, Li9F9

Start (Å):
Li (0.86, 1.61, -0.06); Li (-0.89, 1.43, -0.01); Li (-1.85, -0.07, 0.10); Li (-0.90, -1.49, -0.02); Li (0.85, -1.41, -0.06); F (0.01, -3.57, 0.03); F (-0.02, -5.20, 0.13); F (0.02, -6.89, -0.15); Li (-4.07, -3.46, -0.02); Li (-2.45, -3.52, -0.01); Li (2.41, -3.14, -0.03); Li (4.08, -2.88, 0.02); F (-2.99, -11.72, 0.03); F (-1.92, -10.25, 0.07); F (-1.22, -8.98, -0.06); F (1.28, -9.02, 0.08); F (2.16, -10.24, -0.00); F (2.90, -11.64, -0.03)

Relaxed: Li9F9
Energy released: 56.8 eV, ±2%

Relaxed positions (Å):
Li (1.99, -1.74, 0.09); Li (-0.96, -3.01, -0.04); Li (-4.38, -3.38, 0.25); Li (-2.03, -5.24, -0.05); Li (1.45, -4.47, -0.05); F (-0.32, -4.75, -0.15); F (-0.34, -8.02, -0.18); F (2.36, -5.94, -0.13); Li (-4.79, -6.24, 0.17); Li (-1.97, -8.07, -0.03); Li (1.03, -6.99, -0.23); Li (3.92, -4.82, -0.02); F (-5.42, -4.70, 0.33); F (-3.10, -6.72, 0.02); F (-2.67, -3.55, 0.04); F (2.68, -3.26, 0.11); F (5.38, -4.59, -1.01); F (5.44, -4.97, 0.87)

Stick-man of single atoms of O, O20

Start (Å):
O 1.41 0.06 0.05
O 0.77 1.16 0.01
O -0.82 1.15 -0.03
O -1.40 -0.01 0.07
O -0.89 -1.22 -0.02
O 0.72 -1.14 -0.00
O -0.07 -2.84 -0.05
O -0.03 -4.15 0.08
O -0.07 -5.60 0.08
O -3.21 -0.71 0.02
O -2.19 -1.38 0.04
O 1.03 -2.40 0.10
O 2.09 -1.58 -0.09
O 3.40 -1.18 0.01
O -2.34 -9.27 0.13
O -1.68 -8.28 -0.04
O -0.96 -7.09 0.07
O 0.99 -7.24 -0.05
O 1.64 -8.22 0.02
O 2.22 -9.30 -0.03

Relaxed: 2 O3 and 7 O2 (oxygen)
Energy released: 4561 kJ/mol, ±2%

Heated to 2200 K, 1.5 ps at each temperature: O3, 8 O2 (oxygen) and O